**Tree of single atoms of C, C12, calculated**

Start (Å):
C -0.02 -0.03 -0.03
C 0.03 1.49 0.08
C -0.01 3.22 0.02
C -0.01 4.73 0.01
C 0.06 6.34 0.09
C -0.04 7.89 0.18
C -3.39 3.38 0.02
C -1.76 2.83 -0.03
C 1.66 2.82 0.02
C 3.31 3.41 -0.05
C -2.36 6.22 0.05
C 2.22 6.11 -0.03

Relaxed: C12
Energy released: 2681 kJ/mol, ±2%